Calculated bond lengths and angles of C=C(N)CO/C=C/OC(C)=O (gas phase, atoms numbered as in the SMILES, hydrogens last):

{"bond": "C1=C2", "length_angstrom": 1.337}
{"bond": "C2-N3", "length_angstrom": 1.393}
{"bond": "C2-C4", "length_angstrom": 1.495}
{"bond": "C4-O5", "length_angstrom": 1.425}
{"bond": "O5-C6", "length_angstrom": 1.354}
{"bond": "C6=C7", "length_angstrom": 1.332}
{"bond": "C7-O8", "length_angstrom": 1.389}
{"bond": "O8-C9", "length_angstrom": 1.356}
{"bond": "C9-C10", "length_angstrom": 1.497}
{"bond": "C9=O11", "length_angstrom": 1.201}

{"angle": "C1-C2-N3", "value_degrees": 125.1}
{"angle": "C1-C2-C4", "value_degrees": 121.3}
{"angle": "N3-C2-C4", "value_degrees": 113.4}
{"angle": "C2-C4-O5", "value_degrees": 107.9}
{"angle": "C4-O5-C6", "value_degrees": 115.5}
{"angle": "O5-C6-C7", "value_degrees": 126.3}
{"angle": "C6-C7-O8", "value_degrees": 116.9}
{"angle": "C7-O8-C9", "value_degrees": 116.3}
{"angle": "O8-C9-C10", "value_degrees": 110.3}
{"angle": "O8-C9-O11", "value_degrees": 123.7}
{"angle": "C10-C9-O11", "value_degrees": 126.0}